## Conformers, calculated (gas phase, atoms numbered as in the SMILES, hydrogens last, machine-learned potential, ±0.1 kcal/mol)

### CCC[SiH2]C=O

conformer: shape, relative energy (kcal/mol)
1: C1-C2-C3-Si4 -180°; C2-C3-Si4-C5 65°; C3-Si4-C5-O6 7°, 0.00
2: C1-C2-C3-Si4 180°; C2-C3-Si4-C5 179°; C3-Si4-C5-O6 0°, 0.46
3: C1-C2-C3-Si4 68°; C2-C3-Si4-C5 62°; C3-Si4-C5-O6 9°, 0.75
4: C1-C2-C3-Si4 -62°; C2-C3-Si4-C5 -162°; C3-Si4-C5-O6 5°, 0.91
5: C1-C2-C3-Si4 -179°; C2-C3-Si4-C5 61°; C3-Si4-C5-O6 -81°, 1.12

### C=C(CO/C=C/SC)S(C)(=O)=O

1: C1-C2-C3-O4 9°; C2-C3-O4-C5 -179°; C3-O4-C5-C6 -1°; C5-C6-S7-C8 -117°; C1-C2-S9-C10 -103°, 0.00
2: C1-C2-C3-O4 126°; C2-C3-O4-C5 -77°; C3-O4-C5-C6 -1°; C5-C6-S7-C8 -120°; C1-C2-S9-C10 -112°, 0.01
3: C1-C2-C3-O4 128°; C2-C3-O4-C5 -76°; C3-O4-C5-C6 0°; C5-C6-S7-C8 -118°; C1-C2-S9-C10 -112°, 0.01
4: C1-C2-C3-O4 -12°; C2-C3-O4-C5 -79°; C3-O4-C5-C6 1°; C5-C6-S7-C8 -123°; C1-C2-S9-C10 -114°, 0.10
5: C1-C2-C3-O4 117°; C2-C3-O4-C5 163°; C3-O4-C5-C6 158°; C5-C6-S7-C8 125°; C1-C2-S9-C10 -107°, 0.75

### C#CCC(=O)OC(=O)CCO

1: C2-C3-C4-O5 -143°; C3-C4-O6-C7 44°; C4-O6-C7-O8 17°; O6-C7-C9-C10 175°; C7-C9-C10-O11 64°; hydrogen bond O11-H···O8 2.22 Å, 0.00
2: C2-C3-C4-O5 -5°; C3-C4-O6-C7 151°; C4-O6-C7-O8 -27°; O6-C7-C9-C10 177°; C7-C9-C10-O11 -63°; hydrogen bond O11-H···O8 2.26 Å, 1.23
3: C2-C3-C4-O5 -142°; C3-C4-O6-C7 44°; C4-O6-C7-O8 18°; O6-C7-C9-C10 -176°; C7-C9-C10-O11 -179°, 2.05
4: C2-C3-C4-O5 -145°; C3-C4-O6-C7 46°; C4-O6-C7-O8 18°; O6-C7-C9-C10 166°; C7-C9-C10-O11 -74°, 2.12
5: C2-C3-C4-O5 -120°; C3-C4-O6-C7 -174°; C4-O6-C7-O8 -112°; O6-C7-C9-C10 -134°; C7-C9-C10-O11 82°; hydrogen bond O11-H···O5 2.04 Å, 2.45

### C#CC/C=C\OCC(=C)c1ccc(C#N)cc1

1: C2-C3-C4-C5 -123°; C4-C5-O6-C7 147°; C5-O6-C7-C8 -59°; O6-C7-C8-C9 137°; C7-C8-C10-C11 147°, 0.00
2: C2-C3-C4-C5 -122°; C4-C5-O6-C7 146°; C5-O6-C7-C8 -60°; O6-C7-C8-C9 136°; C7-C8-C10-C11 -28°, 0.01
3: C2-C3-C4-C5 116°; C4-C5-O6-C7 -141°; C5-O6-C7-C8 162°; O6-C7-C8-C9 131°; C7-C8-C10-C11 -22°, 1.23
4: C2-C3-C4-C5 -119°; C4-C5-O6-C7 -143°; C5-O6-C7-C8 64°; O6-C7-C8-C9 -134°; C7-C8-C10-C11 32°, 1.33
5: C2-C3-C4-C5 -115°; C4-C5-O6-C7 -149°; C5-O6-C7-C8 65°; O6-C7-C8-C9 -134°; C7-C8-C10-C11 -152°, 1.40

### CC(C)c1ccnc(O[C@H](C)C(=O)O)n1

1: C1-C2-C4-C5 -119°; N7-C8-O9-C10 178°; C8-O9-C10-C11 -177°; O9-C10-C12-O13 -155°; C10-C12-O14-H29 178°, 0.00
2: C1-C2-C4-C5 -16°; N7-C8-O9-C10 180°; C8-O9-C10-C11 -175°; O9-C10-C12-O13 21°; C10-C12-O14-H29 -176°, 0.65
3: C1-C2-C4-C5 -117°; N7-C8-O9-C10 -1°; C8-O9-C10-C11 -174°; O9-C10-C12-O13 -161°; C10-C12-O14-H29 178°, 0.71
4: C1-C2-C4-C5 -61°; N7-C8-O9-C10 3°; C8-O9-C10-C11 -174°; O9-C10-C12-O13 19°; C10-C12-O14-H29 -178°, 1.20
5: C1-C2-C4-C5 -116°; N7-C8-O9-C10 -176°; C8-O9-C10-C11 74°; O9-C10-C12-O13 150°; C10-C12-O14-H29 -177°, 1.48

### CC(=O)NCOc1ccccc1

1: C1-C2-N4-C5 179°; C2-N4-C5-O6 -121°; N4-C5-O6-C7 74°; C5-O6-C7-C8 -175°, 0.00
2: C1-C2-N4-C5 -179°; C2-N4-C5-O6 121°; N4-C5-O6-C7 -74°; C5-O6-C7-C8 175°, 0.06
3: C1-C2-N4-C5 173°; C2-N4-C5-O6 -91°; N4-C5-O6-C7 -71°; C5-O6-C7-C8 -7°, 1.68
4: C1-C2-N4-C5 -16°; C2-N4-C5-O6 -73°; N4-C5-O6-C7 179°; C5-O6-C7-C8 -179°, 2.56
5: C1-C2-N4-C5 17°; C2-N4-C5-O6 73°; N4-C5-O6-C7 -176°; C5-O6-C7-C8 -3°, 2.57